# Computed conformers (gas phase, atoms numbered as in the SMILES, hydrogens last, from a machine-learned potential, ±0.004 eV)

## CNC[Si](C)(C)C[C@@H]1C[C@H]1C(=O)OCB(O)O

{"conformer": "1", "shape": "C1-N2-C3-Si4 -180°; N2-C3-Si4-C5 174°; C3-Si4-C7-C8 171°; Si4-C7-C8-C9 151°; C9-C10-C11-O12 25°", "relative_energy_ev": 0.000}
{"conformer": "2", "shape": "C1-N2-C3-Si4 -87°; N2-C3-Si4-C5 -173°; C3-Si4-C7-C8 -54°; Si4-C7-C8-C9 151°; C9-C10-C11-O12 -159°", "relative_energy_ev": 0.001}
{"conformer": "3", "shape": "C1-N2-C3-Si4 173°; N2-C3-Si4-C5 -65°; C3-Si4-C7-C8 -95°; Si4-C7-C8-C9 146°; C9-C10-C11-O12 13°", "relative_energy_ev": 0.026}
{"conformer": "4", "shape": "C1-N2-C3-Si4 -92°; N2-C3-Si4-C5 53°; C3-Si4-C7-C8 175°; Si4-C7-C8-C9 -88°; C9-C10-C11-O12 -149°; hydrogen bond O17-H···O12 1.91 Å", "relative_energy_ev": 0.098}
{"conformer": "5", "shape": "C1-N2-C3-Si4 70°; N2-C3-Si4-C5 35°; C3-Si4-C7-C8 -178°; Si4-C7-C8-C9 -89°; C9-C10-C11-O12 -156°", "relative_energy_ev": 0.152}

## CNC[Si](C)(C)Cc1cccc(S)c1

{"conformer": "1", "shape": "C1-N2-C3-Si4 -178°; N2-C3-Si4-C5 -60°; C3-Si4-C7-C8 55°; Si4-C7-C8-C9 -85°; C11-C12-S13-H32 179°", "relative_energy_ev": 0.000}
{"conformer": "2", "shape": "C1-N2-C3-Si4 172°; N2-C3-Si4-C5 39°; C3-Si4-C7-C8 44°; Si4-C7-C8-C9 83°; C11-C12-S13-H32 179°", "relative_energy_ev": 0.008}
{"conformer": "3", "shape": "C1-N2-C3-Si4 -179°; N2-C3-Si4-C5 -60°; C3-Si4-C7-C8 51°; Si4-C7-C8-C9 79°; C11-C12-S13-H32 0°", "relative_energy_ev": 0.041}
{"conformer": "4", "shape": "C1-N2-C3-Si4 177°; N2-C3-Si4-C5 -179°; C3-Si4-C7-C8 -59°; Si4-C7-C8-C9 92°; C11-C12-S13-H32 1°", "relative_energy_ev": 0.042}
{"conformer": "5", "shape": "C1-N2-C3-Si4 180°; N2-C3-Si4-C5 -53°; C3-Si4-C7-C8 179°; Si4-C7-C8-C9 88°; C11-C12-S13-H32 3°", "relative_energy_ev": 0.051}

## CNC[Si](C)(C)N(C(C)=O)c1ccc(C(F)(F)F)nn1

{"conformer": "1", "shape": "C1-N2-C3-Si4 173°; N2-C3-Si4-C5 -79°; C3-Si4-N7-C8 67°; Si4-N7-C8-C9 178°; Si4-N7-C11-C12 64°", "relative_energy_ev": 0.000}
{"conformer": "2", "shape": "C1-N2-C3-Si4 -174°; N2-C3-Si4-C5 41°; C3-Si4-N7-C8 175°; Si4-N7-C8-C9 -177°; Si4-N7-C11-C12 61°", "relative_energy_ev": 0.012}
{"conformer": "3", "shape": "C1-N2-C3-Si4 180°; N2-C3-Si4-C5 -60°; C3-Si4-N7-C8 64°; Si4-N7-C8-C9 -177°; Si4-N7-C11-C12 -74°", "relative_energy_ev": 0.046}
{"conformer": "4", "shape": "C1-N2-C3-Si4 179°; N2-C3-Si4-C5 69°; C3-Si4-N7-C8 158°; Si4-N7-C8-C9 0°; Si4-N7-C11-C12 133°", "relative_energy_ev": 0.094}
{"conformer": "5", "shape": "C1-N2-C3-Si4 -177°; N2-C3-Si4-C5 -15°; C3-Si4-N7-C8 160°; Si4-N7-C8-C9 -4°; Si4-N7-C11-C12 140°; hydrogen bond N2-H···N20 2.27 Å", "relative_energy_ev": 0.096}

## CNC[Si](C)(C)c1ccc2cc(O)c(C(=O)O)cc2n1

{"conformer": "1", "shape": "C1-N2-C3-Si4 -178°; N2-C3-Si4-C5 50°; C3-Si4-C7-C8 25°; C11-C12-O13-H36 -180°; C12-C14-C15-O16 0°; hydrogen bond O13-H···O16 1.76 Å", "relative_energy_ev": 0.000}
{"conformer": "2", "shape": "C1-N2-C3-Si4 -178°; N2-C3-Si4-C5 68°; C3-Si4-C7-C8 118°; C11-C12-O13-H36 -180°; C12-C14-C15-O16 0°; hydrogen bond O13-H···O16 1.76 Å", "relative_energy_ev": 0.042}
{"conformer": "3", "shape": "C1-N2-C3-Si4 176°; N2-C3-Si4-C5 60°; C3-Si4-C7-C8 -29°; C11-C12-O13-H36 -180°; C12-C14-C15-O16 0°; hydrogen bond O13-H···O16 1.76 Å", "relative_energy_ev": 0.044}
{"conformer": "4", "shape": "C1-N2-C3-Si4 -179°; N2-C3-Si4-C5 -67°; C3-Si4-C7-C8 11°; C11-C12-O13-H36 180°; C12-C14-C15-O16 1°; hydrogen bond O13-H···O16 1.76 Å", "relative_energy_ev": 0.052}
{"conformer": "5", "shape": "C1-N2-C3-Si4 -89°; N2-C3-Si4-C5 173°; C3-Si4-C7-C8 42°; C11-C12-O13-H36 180°; C12-C14-C15-O16 1°; hydrogen bond O13-H···O16 1.76 Å", "relative_energy_ev": 0.085}

## CNC[Si@@](C)(CN)[C@@]1(CC(=O)OC)C[C@@H]2CCCN[C@@H]2O1

{"conformer": "1", "shape": "C1-N2-C3-Si4 -178°; N2-C3-Si4-C5 -174°; C3-Si4-C6-N7 56°; Si4-C6-N7-H33 -47°; C3-Si4-C8-C9 66°; hydrogen bond N2-H···O21 2.17 Å; hydrogen bond N7-H···N2 2.27 Å", "relative_energy_ev": 0.000}
{"conformer": "2", "shape": "C1-N2-C3-Si4 -174°; N2-C3-Si4-C5 -53°; C3-Si4-C6-N7 -64°; Si4-C6-N7-H33 180°; C3-Si4-C8-C9 -64°", "relative_energy_ev": 0.043}
{"conformer": "3", "shape": "C1-N2-C3-Si4 -178°; N2-C3-Si4-C5 -51°; C3-Si4-C6-N7 -63°; Si4-C6-N7-H33 -74°; C3-Si4-C8-C9 -73°", "relative_energy_ev": 0.069}
{"conformer": "4", "shape": "C1-N2-C3-Si4 178°; N2-C3-Si4-C5 -65°; C3-Si4-C6-N7 62°; Si4-C6-N7-H33 -179°; C3-Si4-C8-C9 -153°", "relative_energy_ev": 0.095}
{"conformer": "5", "shape": "C1-N2-C3-Si4 173°; N2-C3-Si4-C5 -81°; C3-Si4-C6-N7 -74°; Si4-C6-N7-H33 -84°; C3-Si4-C8-C9 -171°; C14 on C15 equatorial; O21 on C20 axial", "relative_energy_ev": 0.171}

## CNC[Si@@](C)(CN)[C@@]1(N(C)[C@H](NN)C(C)(C)C=O)OCCC[C@@H]1C

{"conformer": "1", "shape": "C1-N2-C3-Si4 179°; N2-C3-Si4-C5 -53°; C3-Si4-C6-N7 -65°; Si4-C6-N7-H36 44°; C3-Si4-C8-N9 106°; Si4 on C8 axial; N9 on C8 equatorial; C24 on C23 axial", "relative_energy_ev": 0.000}
{"conformer": "2", "shape": "C1-N2-C3-Si4 80°; N2-C3-Si4-C5 -69°; C3-Si4-C6-N7 -64°; Si4-C6-N7-H36 -64°; C3-Si4-C8-N9 42°; Si4 on C8 axial; N9 on C8 equatorial; C24 on C23 axial; hydrogen bond N7-H···N2 2.15 Å; hydrogen bond N13-H···O19 1.98 Å", "relative_energy_ev": 0.081}
{"conformer": "3", "shape": "C1-N2-C3-Si4 -171°; N2-C3-Si4-C5 -47°; C3-Si4-C6-N7 72°; Si4-C6-N7-H36 179°; C3-Si4-C8-N9 -148°; Si4 on C8 axial; N9 on C8 equatorial; C24 on C23 axial", "relative_energy_ev": 0.086}
{"conformer": "4", "shape": "C1-N2-C3-Si4 169°; N2-C3-Si4-C5 -99°; C3-Si4-C6-N7 -158°; Si4-C6-N7-H36 62°; C3-Si4-C8-N9 -82°", "relative_energy_ev": 0.094}
{"conformer": "5", "shape": "C1-N2-C3-Si4 -85°; N2-C3-Si4-C5 66°; C3-Si4-C6-N7 -56°; Si4-C6-N7-H36 -171°; C3-Si4-C8-N9 95°; Si4 on C8 axial; N9 on C8 equatorial; C24 on C23 axial", "relative_energy_ev": 0.141}